Relaxed molecules: calculated positions (Å); atoms in the order of the SMILES, hydrogens last

27
C8H16S2Si
C 0.72 0.18 2.80
C 0.89 -0.22 1.54
C 0.08 0.26 0.38
S 1.13 0.95 -0.92
C 1.87 2.29 -0.06
C 2.24 3.44 -0.64
S 2.03 3.90 -2.32
Si -0.98 -1.14 -0.36
C -2.18 -1.67 0.96
C 0.14 -2.55 -0.85
C -1.89 -0.48 -1.85
H 1.32 -0.22 3.60
H -0.04 0.92 3.06
H 1.66 -0.94 1.31
H -0.61 1.04 0.71
H 2.05 2.13 0.99
H 2.73 4.20 -0.05
H 1.26 2.86 -2.66
H -2.80 -2.50 0.61
H -1.66 -2.00 1.86
H -2.85 -0.86 1.23
H -0.43 -3.35 -1.31
H 0.90 -2.23 -1.56
H 0.65 -2.97 0.02
H -1.20 -0.18 -2.64
H -2.49 0.38 -1.59
H -2.55 -1.25 -2.26

SMILES: C=C[C@@H](S/C=C\S)[Si](C)(C)C

21
C6H12FNO
C -1.81 -1.06 -2.35
C -1.23 -0.95 -0.96
O -1.22 -1.90 -0.21
C -0.69 0.40 -0.56
C 0.09 0.39 0.74
C 1.45 -0.27 0.56
N 2.05 -0.55 1.86
C 0.24 1.78 1.31
F 0.84 2.61 0.36
H -2.28 -2.02 -2.49
H -1.01 -0.93 -3.08
H -2.53 -0.26 -2.53
H -0.09 0.80 -1.38
H -1.55 1.07 -0.49
H -0.47 -0.20 1.47
H 1.34 -1.17 -0.06
H 2.11 0.42 0.02
H 1.59 -1.34 2.29
H 3.02 -0.80 1.76
H 0.87 1.77 2.19
H -0.73 2.22 1.54

SMILES: CC(=O)C[C@@H](CN)CF

15
C5H7BrO2
C -0.56 2.63 0.19
C 0.30 1.41 0.26
O 1.34 1.31 0.85
O -0.26 0.39 -0.44
C 0.48 -0.81 -0.42
C -0.26 -2.02 -0.88
C 0.08 -1.84 0.57
Br 1.42 -2.93 1.36
H -0.71 2.92 -0.85
H -0.09 3.44 0.74
H -1.54 2.42 0.62
H 1.53 -0.69 -0.66
H -1.30 -1.89 -1.15
H 0.29 -2.75 -1.45
H -0.71 -1.59 1.26

SMILES: CC(=O)O[C@@H]1C[C@H]1Br